Bond dissociation enthalpy by substituent, calculated (gas phase, 298.15 K, ±2 kJ/mol)

| substituent | molecule | product | bond dissociation enthalpy (kJ/mol) |
| --- | --- | --- | --- |
| vinyl | C=CCC(C)CS(C)(=O)=O | C=C[CH]C(C)CS(C)(=O)=O + [H] | 362.1 |
| ethynyl | C#CCC(C)CS(C)(=O)=O | C#C[CH]C(C)CS(C)(=O)=O + [H] | 374.5 |
| phenyl | CC(Cc1ccccc1)CS(C)(=O)=O | CC([CH]c1ccccc1)CS(C)(=O)=O + [H] | 376.3 |
| formyl | CC(CC=O)CS(C)(=O)=O | CC([CH]C=O)CS(C)(=O)=O + [H] | 381.2 |
| dimethylamino | CC(CN(C)C)CS(C)(=O)=O | CC([CH]N(C)C)CS(C)(=O)=O + [H] | 386.0 |
| methylthio | CSCC(C)CS(C)(=O)=O | CS[CH]C(C)CS(C)(=O)=O + [H] | 390.3 |
| acetamido | CC(=O)NCC(C)CS(C)(=O)=O | CC(=O)N[CH]C(C)CS(C)(=O)=O + [H] | 391.6 |
| amino | CC(CN)CS(C)(=O)=O | CC([CH]N)CS(C)(=O)=O + [H] | 393.4 |
| acetyl | CC(=O)CC(C)CS(C)(=O)=O | CC(=O)[CH]C(C)CS(C)(=O)=O + [H] | 393.9 |
| carboxy | CC(CC(=O)O)CS(C)(=O)=O | CC([CH]C(=O)O)CS(C)(=O)=O + [H] | 394.8 |
| methoxycarbonyl | COC(=O)CC(C)CS(C)(=O)=O | COC(=O)[CH]C(C)CS(C)(=O)=O + [H] | 396.0 |
| cyano | CC(CC#N)CS(C)(=O)=O | CC([CH]C#N)CS(C)(=O)=O + [H] | 396.5 |
| methoxy | COCC(C)CS(C)(=O)=O | CO[CH]C(C)CS(C)(=O)=O + [H] | 398.1 |
| mercapto | CC(CS)CS(C)(=O)=O | CC([CH]S)CS(C)(=O)=O + [H] | 398.4 |
| hydroxy | CC(CO)CS(C)(=O)=O | CC([CH]O)CS(C)(=O)=O + [H] | 398.5 |
| carbamoyl | CC(CC(N)=O)CS(C)(=O)=O | CC([CH]C(N)=O)CS(C)(=O)=O + [H] | 402.8 |
| cyclopropyl | CC(CC1CC1)CS(C)(=O)=O | CC([CH]C1CC1)CS(C)(=O)=O + [H] | 408.1 |
| tert-butyl | CC(CC(C)(C)C)CS(C)(=O)=O | CC([CH]C(C)(C)C)CS(C)(=O)=O + [H] | 408.7 |
| chloro | CC(CCl)CS(C)(=O)=O | CC([CH]Cl)CS(C)(=O)=O + [H] | 409.5 |
| nitro | CC(C[N+](=O)[O-])CS(C)(=O)=O | CC([CH][N+](=O)[O-])CS(C)(=O)=O + [H] | 411.2 |
| benzyl | CC(CCc1ccccc1)CS(C)(=O)=O | CC([CH]Cc1ccccc1)CS(C)(=O)=O + [H] | 411.2 |
| hydroxymethyl | CC(CCO)CS(C)(=O)=O | CC([CH]CO)CS(C)(=O)=O + [H] | 411.6 |
| methyl | CCC(C)CS(C)(=O)=O | C[CH]C(C)CS(C)(=O)=O + [H] | 412.7 |
| bromo | CC(CBr)CS(C)(=O)=O | CC([CH]Br)CS(C)(=O)=O + [H] | 414.0 |
| ethyl | CCCC(C)CS(C)(=O)=O | CC[CH]C(C)CS(C)(=O)=O + [H] | 414.3 |
| isopropyl | CC(C)CC(C)CS(C)(=O)=O | CC(C)[CH]C(C)CS(C)(=O)=O + [H] | 414.8 |
| acetoxy | CC(=O)OCC(C)CS(C)(=O)=O | CC(=O)O[CH]C(C)CS(C)(=O)=O + [H] | 414.9 |
| aminomethyl | CC(CCN)CS(C)(=O)=O | CC([CH]CN)CS(C)(=O)=O + [H] | 416.9 |
| fluoro | CC(CF)CS(C)(=O)=O | CC([CH]F)CS(C)(=O)=O + [H] | 420.0 |
| methylsulfonyl | CC(CS(C)(=O)=O)CS(C)(=O)=O | CC([CH]S(C)(=O)=O)CS(C)(=O)=O + [H] | 421.9 |
| trifluoromethyl | CC(CC(F)(F)F)CS(C)(=O)=O | CC([CH]C(F)(F)F)CS(C)(=O)=O + [H] | 426.7 |
| H | CC(C)CS(C)(=O)=O | [CH2]C(C)CS(C)(=O)=O + [H] | 427.1 |

| substituent | molecule | product | bond dissociation enthalpy (kJ/mol) |
| --- | --- | --- | --- |
| formyl | N#CCOC(=O)C(N)C=O | N#CCO[C]=O + N[CH]C=O | 284.6 |
| vinyl | C=CC(N)C(=O)OCC#N | C=C[CH]N + N#CCO[C]=O | 304.6 |
| carboxy | N#CCOC(=O)C(N)C(=O)O | N#CCO[C]=O + N[CH]C(=O)O | 305.3 |
| cyano | N#CCOC(=O)C(N)C#N | N#CCO[C]=O + N#C[CH]N | 307.7 |
| methoxycarbonyl | COC(=O)C(N)C(=O)OCC#N | COC(=O)[CH]N + N#CCO[C]=O | 307.9 |
| ethynyl | C#CC(N)C(=O)OCC#N | C#C[CH]N + N#CCO[C]=O | 309.5 |
| nitro | N#CCOC(=O)C(N)[N+](=O)[O-] | N#CCO[C]=O + N[CH][N+](=O)[O-] | 311.8 |
| phenyl | N#CCOC(=O)C(N)c1ccccc1 | N#CCO[C]=O + N[CH]c1ccccc1 | 317.1 |
| carbamoyl | N#CCOC(=O)C(N)C(N)=O | N#CCO[C]=O + N[CH]C(N)=O | 324.0 |
| methylsulfonyl | CS(=O)(=O)C(N)C(=O)OCC#N | CS(=O)(=O)[CH]N + N#CCO[C]=O | 343.9 |
| trifluoromethyl | N#CCOC(=O)C(N)C(F)(F)F | N#CCO[C]=O + N[CH]C(F)(F)F | 347.8 |
| methylthio | CSC(N)C(=O)OCC#N | CS[CH]N + N#CCO[C]=O | 351.7 |
| mercapto | N#CCOC(=O)C(N)S | N#CCO[C]=O + N[CH]S | 353.7 |
| dimethylamino | CN(C)C(N)C(=O)OCC#N | CN(C)[CH]N + N#CCO[C]=O | 361.0 |
| acetamido | CC(=O)NC(N)C(=O)OCC#N | CC(=O)N[CH]N + N#CCO[C]=O | 365.0 |
| amino | N#CCOC(=O)C(N)N | N#CCO[C]=O + N[CH]N | 365.8 |
| cyclopropyl | N#CCOC(=O)C(N)C1CC1 | N#CCO[C]=O + N[CH]C1CC1 | 366.2 |
| aminomethyl | N#CCOC(=O)C(N)CN | N#CCO[C]=O + N[CH]CN | 367.7 |
| chloro | N#CCOC(=O)C(N)Cl | N#CCO[C]=O + N[CH]Cl | 368.2 |
| methoxy | COC(N)C(=O)OCC#N | CO[CH]N + N#CCO[C]=O | 368.8 |
| methyl | CC(N)C(=O)OCC#N | C[CH]N + N#CCO[C]=O | 370.6 |
| H | N#CCOC(=O)CN | N#CCO[C]=O + [CH2]N | 371.5 |
| tert-butyl | CC(C)(C)C(N)C(=O)OCC#N | CC(C)(C)[CH]N + N#CCO[C]=O | 371.8 |
| benzyl | N#CCOC(=O)C(N)Cc1ccccc1 | N#CCO[C]=O + N[CH]Cc1ccccc1 | 372.1 |
| ethyl | CCC(N)C(=O)OCC#N | CC[CH]N + N#CCO[C]=O | 373.6 |
| isopropyl | CC(C)C(N)C(=O)OCC#N | CC(C)[CH]N + N#CCO[C]=O | 373.6 |
| hydroxymethyl | N#CCOC(=O)C(N)CO | N#CCO[C]=O + N[CH]CO | 374.1 |
| acetoxy | CC(=O)OC(N)C(=O)OCC#N | CC(=O)O[CH]N + N#CCO[C]=O | 374.5 |
| hydroxy | N#CCOC(=O)C(N)O | N#CCO[C]=O + N[CH]O | 374.7 |
| bromo | N#CCOC(=O)C(N)Br | N#CCO[C]=O + N[CH]Br | 376.1 |
| fluoro | N#CCOC(=O)C(N)F | N#CCO[C]=O + N[CH]F | 380.7 |

| substituent | molecule | product | bond dissociation enthalpy (kJ/mol) |
| --- | --- | --- | --- |
| carboxymethyl | C=CC(CC(=O)O)OC(C)=N | [CH2]C(=N)OC(C=C)CC(=O)O + [H] | 400.0 |
| tert-butyl | C=CC(OC(C)=N)C(C)(C)C | [CH2]C(=N)OC(C=C)C(C)(C)C + [H] | 400.2 |
| isopropyl | C=CC(OC(C)=N)C(C)C | [CH2]C(=N)OC(C=C)C(C)C + [H] | 400.9 |
| fluoro | C=CC(F)OC(C)=N | [CH2]C(=N)OC(F)C=C + [H] | 401.9 |
| bromo | C=CC(Br)OC(C)=N | [CH2]C(=N)OC(Br)C=C + [H] | 401.9 |
| chloro | C=CC(Cl)OC(C)=N | [CH2]C(=N)OC(Cl)C=C + [H] | 402.0 |
| acetoxy | C=CC(OC(C)=N)OC(C)=O | [CH2]C(=N)OC(C=C)OC(C)=O + [H] | 402.1 |
| trimethylsilyl | C=CC(OC(C)=N)[Si](C)(C)C | [CH2]C(=N)OC(C=C)[Si](C)(C)C + [H] | 402.5 |
| methyl | C=CC(C)OC(C)=N | [CH2]C(=N)OC(C)C=C + [H] | 402.8 |
| propargyl | C#CCC(C=C)OC(C)=N | C#CCC(C=C)OC([CH2])=N + [H] | 402.8 |
| benzyl | C=CC(Cc1ccccc1)OC(C)=N | [CH2]C(=N)OC(C=C)Cc1ccccc1 + [H] | 402.9 |
| trifluoromethyl | C=CC(OC(C)=N)C(F)(F)F | [CH2]C(=N)OC(C=C)C(F)(F)F + [H] | 402.9 |
| 4-methylphenyl | C=CC(OC(C)=N)c1ccc(C)cc1 | [CH2]C(=N)OC(C=C)c1ccc(C)cc1 + [H] | 402.9 |
| cyclopropyl | C=CC(OC(C)=N)C1CC1 | [CH2]C(=N)OC(C=C)C1CC1 + [H] | 402.9 |
| 4-pyridyl | C=CC(OC(C)=N)c1ccncc1 | [CH2]C(=N)OC(C=C)c1ccncc1 + [H] | 402.9 |
| 4-aminophenyl | C=CC(OC(C)=N)c1ccc(N)cc1 | [CH2]C(=N)OC(C=C)c1ccc(N)cc1 + [H] | 403.0 |
| 4-cyanophenyl | C=CC(OC(C)=N)c1ccc(C#N)cc1 | [CH2]C(=N)OC(C=C)c1ccc(C#N)cc1 + [H] | 403.0 |
| H | C=CCOC(C)=N | [CH2]C(=N)OCC=C + [H] | 403.0 |
| 2-furyl | C=CC(OC(C)=N)c1ccco1 | [CH2]C(=N)OC(C=C)c1ccco1 + [H] | 403.1 |
| 2-thienyl | C=CC(OC(C)=N)c1cccs1 | [CH2]C(=N)OC(C=C)c1cccs1 + [H] | 403.1 |
| mercapto | C=CC(S)OC(C)=N | [CH2]C(=N)OC(S)C=C + [H] | 403.2 |
| acetamido | C=CC(NC(C)=O)OC(C)=N | [CH2]C(=N)OC(C=C)NC(C)=O + [H] | 403.4 |
| hydroxy | C=CC(O)OC(C)=N | [CH2]C(=N)OC(O)C=C + [H] | 403.6 |
| difluoromethyl | C=CC(OC(C)=N)C(F)F | [CH2]C(=N)OC(C=C)C(F)F + [H] | 403.6 |
| chloromethyl | C=CC(CCl)OC(C)=N | [CH2]C(=N)OC(C=C)CCl + [H] | 403.6 |
| methoxycarbonyl | C=CC(OC(C)=N)C(=O)OC | [CH2]C(=N)OC(C=C)C(=O)OC + [H] | 403.7 |
| allyl | C=CCC(C=C)OC(C)=N | [CH2]C(=N)OC(C=C)CC=C + [H] | 403.8 |
| carboxy | C=CC(OC(C)=N)C(=O)O | [CH2]C(=N)OC(C=C)C(=O)O + [H] | 403.8 |
| 4-(trifluoromethyl)phenyl | C=CC(OC(C)=N)c1ccc(C(F)(F)F)cc1 | [CH2]C(=N)OC(C=C)c1ccc(C(F)(F)F)cc1 + [H] | 403.9 |
| dihydroxyboryl | C=CC(OC(C)=N)B(O)O | [CH2]C(=N)OC(C=C)B(O)O + [H] | 404.3 |
| propynyl | C=CC(C#CC)OC(C)=N | [CH2]C(=N)OC(C#CC)C=C + [H] | 404.5 |
| cyano | C=CC(C#N)OC(C)=N | [CH2]C(=N)OC(C#N)C=C + [H] | 404.7 |
| 4-fluorophenyl | C=CC(OC(C)=N)c1ccc(F)cc1 | [CH2]C(=N)OC(C=C)c1ccc(F)cc1 + [H] | 404.7 |
| fluoromethyl | C=CC(CF)OC(C)=N | [CH2]C(=N)OC(C=C)CF + [H] | 405.1 |
| cyanomethyl | C=CC(CC#N)OC(C)=N | [CH2]C(=N)OC(C=C)CC#N + [H] | 405.4 |
| methoxy | C=CC(OC)OC(C)=N | [CH2]C(=N)OC(C=C)OC + [H] | 405.7 |
| hydroxymethyl | C=CC(CO)OC(C)=N | [CH2]C(=N)OC(C=C)CO + [H] | 406.1 |
| methylsulfonyl | C=CC(OC(C)=N)S(C)(=O)=O | [CH2]C(=N)OC(C=C)S(C)(=O)=O + [H] | 406.9 |
| isopropenyl | C=CC(OC(C)=N)C(=C)C | [CH2]C(=N)OC(C=C)C(=C)C + [H] | 406.9 |
| amino | C=CC(N)OC(C)=N | [CH2]C(=N)OC(N)C=C + [H] | 413.5 |